Relaxed molecules, computed positions (Å). Atoms in no particular order

atom	x (Å)	y (Å)	z (Å)
O1	0.52	-2.44	-2.91
H2	-1.17	-1.07	0.26
H3	0.52	-1.18	0.80
N4	0.24	-0.95	-1.28
O5	1.79	-0.03	-2.79
C6	-1.36	1.02	2.57
H7	-1.46	-0.07	2.63
H8	-2.20	1.44	2.01
H9	2.07	1.07	-0.20
O10	-0.16	-3.10	-0.95
S11	0.20	1.49	1.81
H12	-0.96	1.26	-0.26
H13	-1.36	1.43	3.57
H14	1.09	2.11	-1.23
C15	-0.06	0.83	0.16
C16	1.13	1.14	-0.75
C17	-0.17	-0.70	0.10
N18	0.21	-2.26	-1.76
C19	1.14	0.03	-1.78

SMILES: CS[C@H]1CC(=O)N([N+](=O)[O-])C1

---

atom	x (Å)	y (Å)	z (Å)
N1	1.53	0.64	-1.55
C2	0.39	-1.15	-0.37
H3	-0.87	1.36	2.27
C4	-1.60	-1.19	2.83
H5	0.18	2.25	-2.16
C6	0.69	0.21	-0.50
C7	-0.82	-0.69	1.65
C8	1.16	1.82	-2.34
F9	-0.08	-0.07	-3.16
F10	-2.43	-2.18	2.49
C11	-0.36	-1.59	0.70
F12	-2.33	-0.22	3.40
F13	-0.79	-1.68	3.79
C14	0.24	1.11	0.46
H15	0.75	-1.85	-1.12
H16	1.96	2.51	-2.56
H17	0.47	2.16	0.36
H18	-0.61	-2.64	0.79
C19	-0.52	0.66	1.53
C20	1.14	0.46	-2.91
H21	1.88	0.07	-3.59

SMILES: F[C@H]1CN1c1ccc(C(F)(F)F)cc1

---

atom	x (Å)	y (Å)	z (Å)
C1	-1.91	0.05	0.17
C2	2.82	-2.64	2.54
C3	-2.08	2.36	-0.54
C4	-0.66	-0.08	-0.45
H5	1.07	-2.80	-1.66
H6	-0.62	-2.18	-0.12
H7	0.94	-0.61	1.56
C8	0.09	-1.38	-0.33
H9	-3.51	3.66	-1.49
C10	-2.85	3.65	-0.62
H11	-0.41	3.08	-1.67
H12	-3.47	3.79	0.26
O13	2.23	-1.13	-1.33
H14	3.04	-3.58	3.04
C15	0.94	-1.72	-1.56
C16	-2.61	1.25	0.12
O17	3.40	-0.37	0.42
C18	-0.84	2.23	-1.15
H19	0.83	0.97	-1.60
C20	2.40	-0.87	-0.02
H21	2.54	-1.89	3.28
H22	-2.33	-0.79	0.69
S23	1.45	-2.97	1.42
H24	-2.17	4.50	-0.70
C25	1.17	-1.31	0.75
H26	3.70	-2.30	1.99
C27	-0.13	1.03	-1.11
H28	-3.57	1.33	0.60
H29	0.54	-1.31	-2.48

SMILES: CS[C@H]1C(=O)OC[C@@H]1c1ccc(C)cc1

---

atom	x (Å)	y (Å)	z (Å)
H1	2.09	-0.40	2.37
C2	-1.23	-0.50	0.69
C3	-2.63	1.03	-0.58
H4	1.05	0.94	1.84
C5	-0.12	-1.52	0.54
H6	0.01	-2.05	1.49
C7	-1.67	2.17	-0.92
H8	-1.47	-0.55	-1.30
O9	-1.44	0.06	1.76
H10	-0.14	1.37	-1.82
N11	-1.90	-0.22	-0.45
O12	-0.93	1.87	-2.09
C13	2.64	-1.89	-0.17
H14	-1.01	2.34	-0.07
H15	-3.36	0.91	-1.38
H16	-0.34	-2.24	-0.25
H17	2.75	0.88	1.31
C18	1.87	0.28	1.54
H19	-2.24	3.08	-1.11
H20	2.36	-2.49	-1.04
H21	2.73	-2.52	0.70
P22	1.38	-0.62	0.07
H23	-3.15	1.23	0.35
H24	3.59	-1.40	-0.38
O25	1.16	0.23	-1.12

SMILES: CP(C)(=O)CC(=O)NCCO

---

atom	x (Å)	y (Å)	z (Å)
H1	0.62	-0.40	2.80
H2	-1.32	1.97	-0.43
H3	1.38	-1.74	1.94
H4	-2.59	-0.45	-3.64
H5	2.03	-1.54	-0.34
C6	1.53	2.59	0.40
H7	-2.10	0.74	1.82
H8	0.82	3.38	0.16
H9	2.83	-0.07	0.23
H10	3.12	-0.67	-1.42
C11	0.33	0.61	-0.27
H12	0.14	-2.65	-0.87
H13	-1.50	-2.10	-1.23
H14	-0.05	2.23	-1.63
H15	-2.74	-0.90	1.82
Si16	-0.56	-0.83	0.68
C17	-0.80	-2.32	-0.42
H18	-2.86	0.08	0.36
C19	-1.39	0.71	-2.10
C20	-0.63	1.47	-1.11
H21	2.13	2.90	1.26
C22	-2.22	-0.16	1.22
C23	2.38	-0.55	-0.64
O24	0.87	1.39	0.79
C25	-2.03	0.10	-2.91
C26	0.43	-1.29	2.19
H27	-1.20	-3.14	0.17
H28	2.19	2.42	-0.45
H29	-0.14	-2.00	2.79
O30	1.34	0.23	-1.19

SMILES: C#CCC(OC)(OC)[Si](C)(C)C

---

atom	x (Å)	y (Å)	z (Å)
C1	0.58	-0.35	0.13
O2	-1.82	-0.14	0.14
C3	-0.84	-0.75	0.45
F4	0.68	3.05	-1.00
O5	0.70	1.94	-0.11
C6	0.60	0.79	-0.85
O7	0.55	0.73	-2.03
O8	-0.86	-1.89	1.16
H9	1.10	-1.20	-0.31
H10	1.08	-0.09	1.06
H11	-1.79	-2.08	1.35

SMILES: O=C(O)CC(=O)OF

---

atom	x (Å)	y (Å)	z (Å)
H1	1.71	0.64	0.64
H2	-0.51	3.00	-3.05
C3	0.32	-0.96	0.57
C4	-0.02	1.31	-0.36
C5	0.62	0.52	0.68
C6	-0.56	1.98	-1.21
O7	0.89	-1.61	1.60
F8	-1.71	3.94	-1.75
H9	1.20	-3.40	2.46
H10	0.31	0.86	1.67
O11	-0.33	-1.49	-0.29
H12	-0.39	-3.24	1.68
H13	-2.05	2.19	-2.67
H14	1.06	-3.47	0.68
C15	-1.21	2.75	-2.25
C16	0.67	-3.02	1.60

SMILES: COC(=O)CC#CCF

---

atom	x (Å)	y (Å)	z (Å)
H1	0.24	-1.40	3.83
C2	0.19	0.76	-0.70
H3	-1.46	-0.55	-0.32
N4	2.88	-1.27	-1.58
C5	-0.17	0.79	-2.18
H6	-1.91	1.86	-2.11
H7	-1.88	0.76	-3.31
N8	-1.61	0.93	-2.34
H9	0.40	1.60	-2.66
C10	2.39	-0.34	-1.11
H11	0.07	-1.38	-0.36
H12	-0.21	1.65	-0.22
H13	0.14	-0.14	-2.65
C14	-0.77	-1.55	3.46
C15	-0.41	-0.46	-0.03
H16	2.12	1.72	-0.97
C17	1.72	0.82	-0.51
H18	-1.15	-2.53	3.74
C19	-0.35	-0.40	1.47
O20	-0.79	-1.53	2.03
H21	-1.41	-0.76	3.85
O22	0.04	0.55	2.12
H23	1.95	0.86	0.55

SMILES: COC(=O)C[C@H](CN)CC#N